**Conformers (calculated, isolated molecules, atoms numbered as in the SMILES, hydrogens last, from a machine-learned potential, ±0.1 kcal/mol)**

ClCCC=C=C[C@@H]1CO1:

conformer: shape | relative energy (kcal/mol)
1: Cl1-C2-C3-C4 65°; C2-C3-C4-C5 120°; C5-C6-C7-C8 -155° | 0.00
2: Cl1-C2-C3-C4 64°; C2-C3-C4-C5 115°; C5-C6-C7-C8 -151° | 0.20
3: Cl1-C2-C3-C4 65°; C2-C3-C4-C5 122°; C5-C6-C7-C8 -154° | 0.21
4: Cl1-C2-C3-C4 178°; C2-C3-C4-C5 106°; C5-C6-C7-C8 72° | 1.26
5: Cl1-C2-C3-C4 -63°; C2-C3-C4-C5 -117°; C5-C6-C7-C8 -85° | 2.88

ClCCC=C=CCc1ccccc1:

1: Cl1-C2-C3-C4 179°; C2-C3-C4-C5 109°; C5-C6-C7-C8 13°; C6-C7-C8-C9 -92° | 0.00
2: Cl1-C2-C3-C4 180°; C2-C3-C4-C5 -1°; C5-C6-C7-C8 118°; C6-C7-C8-C9 -71° | 1.68
3: Cl1-C2-C3-C4 178°; C2-C3-C4-C5 110°; C5-C6-C7-C8 -119°; C6-C7-C8-C9 -108° | 1.75
4: Cl1-C2-C3-C4 -177°; C2-C3-C4-C5 -113°; C5-C6-C7-C8 120°; C6-C7-C8-C9 107° | 1.88
5: Cl1-C2-C3-C4 65°; C2-C3-C4-C5 113°; C5-C6-C7-C8 119°; C6-C7-C8-C9 96° | 1.99

Clc1ccc(C=C=CCC2CC2)cc1:

1: C4-C5-C6-C7 -179°; C7-C8-C9-C10 3°; C8-C9-C10-C11 153° | 0.00
2: C4-C5-C6-C7 1°; C7-C8-C9-C10 112°; C8-C9-C10-C11 -152° | 0.20
3: C4-C5-C6-C7 -2°; C7-C8-C9-C10 118°; C8-C9-C10-C11 82° | 0.45
4: C4-C5-C6-C7 3°; C7-C8-C9-C10 -115°; C8-C9-C10-C11 -152° | 0.57
5: C4-C5-C6-C7 177°; C7-C8-C9-C10 112°; C8-C9-C10-C11 -154° | 0.79

Clc1ccc(CC=C=CC2CC2)cc1:

1: C4-C5-C6-C7 88°; C5-C6-C7-C8 -1°; C8-C9-C10-C11 -141° | 0.00
2: C4-C5-C6-C7 -72°; C5-C6-C7-C8 112°; C8-C9-C10-C11 -79° | 0.29
3: C4-C5-C6-C7 119°; C5-C6-C7-C8 119°; C8-C9-C10-C11 144° | 0.45
4: C4-C5-C6-C7 -107°; C5-C6-C7-C8 -117°; C8-C9-C10-C11 -147° | 0.47
5: C4-C5-C6-C7 -72°; C5-C6-C7-C8 114°; C8-C9-C10-C11 -149° | 0.61